## Geometry of CCOC(=O)OCCCl, C5H9ClO3 (calculated, gas phase, Å, at the energy minimum)

18
CCOC(=O)OCCCl C5H9ClO3
C -0.22 -0.25 -0.12
H -0.30 -1.54 -2.26
H -0.45 2.15 2.92
Cl 1.97 -1.36 -4.07
C -1.05 1.24 3.04
C 0.03 -0.52 -2.42
H -1.12 -0.77 2.25
O -0.36 0.31 -1.32
O 0.22 -1.35 0.10
C -0.53 0.14 2.15
C 1.54 -0.47 -2.59
H 1.88 0.55 -2.70
H 2.04 -0.95 -1.75
H -2.08 1.47 2.81
H 0.51 -0.10 2.36
O -0.63 0.62 0.80
H -0.98 0.93 4.08
H -0.46 -0.09 -3.29

Rotational constants (GHz): 5.741, 0.452, 0.439